## Bonds broken and formed, computed (gas phase, 298.15 K, bond dissociation enthalpies in kcal/mol, from a machine-learned potential, ±0.5 kcal/mol)

C=CC=CC(=O)C=C + F → C=CC(=O)F + C=CC=C; broken C-C in C=CC=CC(=O)C=C 96.9, F-H in F 136.3; formed C-F in C=CC(=O)F 120.8, C-H in C=CC=C 111.8; ΔH 233.2 - 232.6 = 0.6 kcal/mol